## Tautomeric equilibria, computed (gas phase, 298.15 K, ±1.2 to 3 kJ/mol)

tautomer A: tautomer B, ΔH (A to B) (kJ/mol), ΔG (A to B) (kJ/mol), B at equilibrium (%)
Cc1nnc(C=CO)c(N)c1SC1CC1CO: Cc1[nH]nc(C=CO)c(=N)c1SC1CC1CO, 36.2, 34.7, <1
Cc1nnc(C=CO)c(N)c1SC1CC1CO: Cc1nnc(CC=O)c(N)c1SC1CC1CO, -3.3, -2.1, 70
Cc1nnc(C=CO)c(N)c1SC1CC1CO: CC1=NNC(=CC=O)C(=N)C1SC1CC1CO, 75.0, 76.7, <1
Cc1nnc(C=CO)c(N)c1SC1CC1CO: CC1=NN=C(C=CO)C(=N)C1SC1CC1CO, 87.4, 92.0, <1
C=CNC(C=C)C(N)=O: C=CC(N=CC)C(N)=O, -21.5, -24.6, >99
C=CNC(C=C)C(N)=O: C=CNC(C=C)C(=N)O, 58.4, 60.9, <1
C=CNC(C=C)C(N)=O: C=CC(N=CC)=C(N)O, 40.2, 39.7, <1
C=CNC(C=C)C(N)=O: C=CNC(C=C)=C(N)O, 64.9, 65.0, <1
COCC=C=O: COCC#CO, 134.4, 131.6, <1
C=CC(=O)CC(C)C: C=CC(O)=CC(C)C, 36.2, 36.2, <1
COC(=O)CC#CCC(N)=O: COC(=O)CC#CC=C(N)O, 74.4, 75.3, <1
COC(=O)CC#CCC(N)=O: COC(=O)CC#CCC(=N)O, 57.9, 58.3, <1
COC(=O)CC#CCC(N)=O: COC(O)=CC#CC=C(N)O, 152.7, 151.7, <1
COC(=O)CC#CCC(N)=O: COC(O)=CC#CCC(=N)O, 138.6, 137.6, <1
O=C(Cl)Cc1ccc(C(F)(F)F)cc1: OC(Cl)=Cc1ccc(C(F)(F)F)cc1, 62.0, 61.8, <1
O=CC1CCN(Br)C1: OC=C1CCN(Br)C1, 30.0, 30.9, <1
CS(=O)(=O)CNC(=O)C(N)CO: CS(=O)(=O)CNC(O)C(N)=CO, 116.1, 109.4, <1
CS(=O)(=O)CNC(=O)C(N)CO: CS(=O)(=O)CN=C(O)C(N)CO, 66.4, 65.9, <1
CS(=O)(=O)CNC(=O)C(N)CO: CS(=O)(=O)CNC(O)=C(N)CO, 113.2, 109.3, <1
CS(=O)(=O)CNC(=O)C(N)CO: CS(=O)(=O)CNC(O)C(N)C=O, 82.0, 78.4, <1
CC(C)CC(O)=COc1ccccc1: CC(C)CC(=O)COc1ccccc1, -30.2, -29.1, >99
CC(C)CC(O)=COc1ccccc1: CC(C)C=C(O)COc1ccccc1, 11.4, 11.3, 1
CS(=O)(=O)C(CO)NC(=O)c1ccccc1: CS(=O)(=O)C(CO)N=C(O)c1ccccc1, 61.1, 61.7, <1
COc1ccc(COC(=S)CC(N)=O)cc1: COc1ccc(COC(=S)C=C(N)O)cc1, 19.2, 21.6, <1
COc1ccc(COC(=S)CC(N)=O)cc1: COc1ccc(COC(S)=CC(=N)O)cc1, 97.4, 98.7, <1
COc1ccc(COC(=S)CC(N)=O)cc1: COc1ccc(COC(S)=CC(N)=O)cc1, 36.5, 35.9, <1
COc1ccc(COC(=S)CC(N)=O)cc1: COc1ccc(COC(=S)CC(=N)O)cc1, 55.0, 54.8, <1